Enthalpies of isomers, computed (isolated molecules, 298.15 K, ±1.3 kJ/mol)

C3H5N3O

isomer: ΔH relative to the lowest isomer listed (kJ/mol)
- Nc1nc(O)c[nH]1: 2
- Nc1coc(N)n1: 25
- OCc1nnc[nH]1: 78
- Nc1cc(N)on1: 122
- OCn1cnnc1: 100
- Nc1c[nH]c(O)n1: 0

C14H15N3O2S

- CNc1cccc(S(N)(=O)=O)c1/N=C/c1ccccc1: 0
- CNc1cccc(S(N)(=O)=O)c1/N=C\c1ccccc1: 6